**Bonds broken and formed (calculated, isolated molecules, 298.15 K, bond dissociation enthalpies in kcal/mol, from a machine-learned potential, ±0.5 kcal/mol)**

CC(=O)C(C)CCCN + Cl (hydrogen chloride) -> CC(=O)Cl (acetyl chloride) + CCCCCN
Broken: C-C in CC(=O)C(C)CCCN 82.6, Cl-H in Cl (hydrogen chloride) 103.0
Formed: C-Cl in CC(=O)Cl (acetyl chloride) 84.2, C-H in CCCCCN 98.7
ΔH = 185.6 - 182.9 = 2.7 kcal/mol

Oc1cccc(C2CC2)c1O + [H][H] (hydrogen) -> O (water) + Oc1cccc(C2CC2)c1
Broken: O-C in Oc1cccc(C2CC2)c1O 113.3, H-H in [H][H] (hydrogen) 104.1
Formed: O-H in O (water) 118.6, C-H in Oc1cccc(C2CC2)c1 113.0
ΔH = 217.4 - 231.6 = -14.2 kcal/mol

CS(=O)(=O)c1cccc(C(=O)OCC2CC2)c1 + N (ammonia) -> CS(=O)(=O)c1cccc(C(=O)OCN)c1 + C1CC1 (cyclopropane)
Broken: C-C in CS(=O)(=O)c1cccc(C(=O)OCC2CC2)c1 99.2, N-H in N (ammonia) 107.2
Formed: C-N in CS(=O)(=O)c1cccc(C(=O)OCN)c1 90.9, C-H in C1CC1 (cyclopropane) 108.7
ΔH = 206.4 - 199.6 = 6.8 kcal/mol